**Computed electron affinities of radicals (isolated molecules, 298.15 K, from a machine-learned potential, ±2 kJ/mol)**

radical                                  anion                                     electron affinity (kJ/mol)
O=C([N]c1cc2c(nn1)CCCCS2)C12CCCCC1NCCC2  O=C([N-]c1cc2c(nn1)CCCCS2)C12CCCCC1NCCC2  335.1
[CH2]C(=O)n1cnnc1                        [CH2-]C(=O)n1cnnc1                        280.3
[NH]C(=O)COc1cccc(C2CC2)c1               [NH-]C(=O)COc1cccc(C2CC2)c1               307.9
NC(=O)[CH]Oc1cccc(C2CC2)c1               NC(=O)[CH-]Oc1cccc(C2CC2)c1               146.1
CC1(F)CC[N]CC1                           CC1(F)CC[N-]CC1                           97.2